Computed reaction thermochemistry (isolated molecules, 298.15 K, ±1.8 kJ/mol):

reaction: heat of reaction (kJ/mol); Gibbs energy of reaction (kJ/mol)
C[Si](C)(C)C=O + CN -> CN=C[Si](C)(C)C + O: -41.0; -34.8
C[Si](C)(C)C=O + O -> C[Si](C)(C)C(O)O: -35.8; 13.0
C[Si](C)(C)C=O + [H][H] -> C[Si](C)(C)CO: -93.1; -56.3
C[Si](C)(C)C=O + OO -> C[Si](C)(C)C(=O)O + O: -388.5; -381.5
C[Si](C)(C)C=O + NO -> C[Si](C)(C)C=NO + O: -89.8; -82.9
C[Si](C)(C)C=O + ClCl -> C[Si](C)(C=O)CCl + Cl: -105.3; -104.0
C[Si](C)(C)C=O + C#N -> C[Si](C)(C)C(O)C#N: -89.7; -42.2
C[Si](C)(C)C=O + CO -> COC(O)[Si](C)(C)C: -57.1; -3.1
N#CC=O + NO -> N#CC=NO + O: -76.3; -69.7
N#CC=O + O -> N#CC(O)O: -39.5; 7.4
N#CC=O + CO -> COC(O)C#N: -61.3; -9.3
N#CC=O + O -> NC(=O)C=O: -107.7; -60.5
N#CC=O + C -> C=O + CC#N: -11.2; -12.5
N#CC=O + CN -> CN=CC#N + O: -44.2; -38.4
N#CC=O + [H][H] -> N#CCO: -100.9; -65.0
N#CC=O + C -> C#N + CC=O: -12.3; -14.2
O=CC(F)F + ClCl -> O=CC(F)(F)Cl + Cl: -119.1; -115.3
O=CC(F)F + [H][H] -> OCC(F)F: -104.5; -66.3
O=CC(F)F + CN -> CN=CC(F)F + O: -39.5; -33.4
O=CC(F)F + C -> CC=O + FCF: -1.8; -7.5
O=CC(F)F + C -> C=O + CC(F)F: 1.6; -1.4
O=CC(F)F + O -> OC(O)C(F)F: -51.1; -1.6
O=CC(F)F + CO -> COC(O)C(F)F: -71.1; -16.4
O=CC(F)F + NO -> ON=CC(F)F + O: -70.2; -63.0
O=CCC(=O)O + C -> CC(=O)O + CC=O: -3.6; -12.0
O=CCC(=O)O + ClCl -> O=CC(Cl)C(=O)O + Cl: -94.8; -92.0
O=CCC(=O)O + CN -> CNC(=O)CC=O + O: -38.3; -33.5
O=CCC(=O)O + C#N -> N#CC(O)CC(=O)O: -67.2; -16.8
O=CCC(=O)O + C -> C=O + CCC(=O)O: 30.7; 27.0
O=CCC(=O)O + OO -> O=C(O)CC(=O)O + O: -368.1; -359.2
O=CCC(=O)O + CO -> COC(O)CC(=O)O: -66.3; -8.9
O=CCC(=O)O + CN -> CN=CCC(=O)O + O: -27.0; -20.6
O=CCF + C -> CC=O + CF: 5.9; 2.0
O=CCF + C -> C=O + CCF: 24.9; 21.8
O=CCF + OO -> O=C(O)CF + O: -364.5; -358.0
O=CCF + ClCl -> O=CC(F)Cl + Cl: -117.4; -114.9
O=CCF + O -> OC(O)CF: -39.2; 10.3
O=CCF + [H][H] -> OCCF: -88.6; -50.5
O=CCF + NO -> ON=CCF + O: -59.1; -52.3
O=CCF + C#N -> N#CC(O)CF: -61.4; -14.0
O=CF + OO -> O=C(O)F + O: -337.0; -331.4
O=CO + CN -> CNC=O + O: -30.3; -29.3
O=CO + OO -> O=C(O)O + O: -340.5; -333.4
O=CO + CO -> COC=O + O: -21.1; -16.5